Geometry and vibrations, calculated (gas phase, Å, at the energy minimum)

**CC(=O)NC=C=CC(C)C, C8H13NO**

23
CC(=O)NC=C=CC(C)C C8H13NO
C 2.7051 2.3084 -2.4099
C 2.4669 1.9881 -0.9564
O 2.9506 2.6465 -0.0564
N 1.6682 0.9025 -0.7217
C 1.3588 0.4768 0.5788
C 0.5744 -0.5398 0.8401
C -0.2210 -1.5398 1.1243
C -1.7153 -1.4350 1.3133
C -2.4236 -2.3783 0.3428
C -2.2240 -0.0110 1.1679
H 2.3499 3.3176 -2.6047
H 2.2120 1.6162 -3.0887
H 3.7766 2.2916 -2.5943
H 1.2882 0.3927 -1.4980
H 1.8330 1.0680 1.3487
H 0.2052 -2.5350 1.2234
H -1.9298 -1.7806 2.3299
H -2.0736 -3.4040 0.4576
H -3.4998 -2.3654 0.5136
H -2.2379 -2.0711 -0.6873
H -2.0333 0.3631 0.1608
H -3.2981 0.0281 1.3463
H -1.7325 0.6604 1.8699

Vibrational wavenumbers, cm⁻¹: 31, 39, 48, 61, 124, 136, 234, 248, 262, 287, 336, 355, 386, 457, 486, 558, 599, 629, 643, 790, 815, 916, 929, 946, 978, 986, 1004, 1058, 1083, 1114, 1149, 1194, 1216, 1257, 1307, 1336, 1363, 1403, 1405, 1417, 1432, 1480, 1492, 1496, 1498, 1508, 1514, 1565, 1756, 2029, 3013, 3030, 3035, 3059, 3106, 3110, 3114, 3116, 3123, 3145, 3147, 3208, 3659
Zero-point energy: 5.345 eV
Entropy at 298.15 K (vibrations below 60 cm^-1 counted as 60): 460.0 J/(mol K)
Rotational constants (GHz): 3.230, 0.470, 0.460

**C=C(/C=C/P(C)C)c1ccco1, C10H13OP**

25
C=C(/C=C/P(C)C)c1ccco1 C10H13OP
C -2.6474 -0.3803 1.8819
C -1.6819 -0.3074 0.9469
C -0.6333 0.7109 1.0762
C 0.5658 0.7222 0.4750
P 1.7580 2.0530 0.7810
C 2.1766 2.4621 -0.9640
C 3.2385 1.0334 1.1719
C -1.6820 -1.2233 -0.1889
C -1.1908 -1.1509 -1.4592
C -1.6210 -2.3361 -2.1324
C -2.3369 -3.0410 -1.2240
O -2.3875 -2.3831 -0.0378
H -3.4295 -1.1216 1.8271
H -2.6443 0.3016 2.7200
H -0.8668 1.5134 1.7689
H 0.8465 -0.0867 -0.1942
H 3.0319 3.1374 -0.9787
H 2.4229 1.5695 -1.5417
H 1.3344 2.9692 -1.4320
H 3.3894 0.2382 0.4402
H 3.1278 0.5909 2.1603
H 4.1195 1.6750 1.1825
H -0.6239 -0.3373 -1.8729
H -1.4228 -2.6217 -3.1497
H -2.8430 -3.9875 -1.2567

Vibrational wavenumbers, cm⁻¹: 29, 51, 60, 101, 157, 175, 195, 204, 211, 242, 269, 295, 315, 402, 536, 563, 607, 611, 663, 689, 722, 743, 756, 813, 824, 833, 850, 884, 894, 900, 915, 922, 939, 968, 987, 1009, 1036, 1110, 1138, 1203, 1228, 1256, 1313, 1325, 1334, 1364, 1428, 1430, 1467, 1467, 1476, 1482, 1534, 1599, 1634, 1675, 3023, 3026, 3110, 3112, 3128, 3129, 3130, 3142, 3160, 3259, 3262, 3276, 3292
Zero-point energy: 5.510 eV
Entropy at 298.15 K (vibrations below 60 cm^-1 counted as 60): 477.9 J/(mol K)
Rotational constants (GHz): 1.535, 0.390, 0.340

**C=C(/C=C\P(C)C)c1ccco1, C10H13OP**

25
C=C(/C=C\P(C)C)c1ccco1 C10H13OP
C -1.1719 -1.1585 -1.5234
C -1.1796 -0.5522 -0.3259
C -0.4908 -1.1244 0.8486
C 0.7796 -1.5524 0.8887
P 2.0315 -1.5201 -0.4327
C 2.0465 0.2668 -0.8683
C 3.5187 -1.5555 0.6482
C -1.8964 0.6905 -0.0930
C -1.9555 1.5194 0.9881
C -2.8089 2.6060 0.6204
C -3.2006 2.3560 -0.6524
O -2.6579 1.1959 -1.1051
H -0.6470 -2.0927 -1.6596
H -1.6918 -0.7296 -2.3675
H -1.0889 -1.1993 1.7513
H 1.1143 -2.0077 1.8166
H 2.9267 0.4589 -1.4818
H 1.1626 0.5212 -1.4481
H 2.0843 0.8932 0.0227
H 3.4851 -0.7813 1.4154
H 4.4069 -1.4093 0.0348
H 3.5998 -2.5306 1.1270
H -1.4427 1.3739 1.9221
H -3.0897 3.4539 1.2187
H -3.8344 2.8780 -1.3447

Vibrational wavenumbers, cm⁻¹: 19, 37, 57, 122, 152, 168, 180, 208, 214, 234, 265, 299, 407, 458, 484, 571, 604, 613, 665, 702, 725, 742, 752, 765, 784, 826, 832, 880, 894, 899, 920, 925, 935, 965, 969, 986, 1030, 1108, 1125, 1200, 1211, 1253, 1312, 1325, 1331, 1394, 1430, 1439, 1464, 1469, 1477, 1484, 1531, 1604, 1646, 1670, 3028, 3034, 3117, 3119, 3121, 3128, 3143, 3144, 3158, 3255, 3260, 3270, 3292
Zero-point energy: 5.507 eV
Entropy at 298.15 K (vibrations below 60 cm^-1 counted as 60): 474.4 J/(mol K)
Rotational constants (GHz): 1.935, 0.398, 0.389

**C(=C(/Nc1ccnnc1)n1ncnn1)/n1cnnn1, C8H7N11**

26
C(=C(/Nc1ccnnc1)n1ncnn1)/n1cnnn1 C8H7N11
C 0.5666 -1.8170 -0.6759
C 0.3741 -0.4904 -0.6123
N 0.8155 0.3663 0.3623
C 0.0579 1.4050 0.9048
C -1.2825 1.6261 0.6621
C -1.8580 2.7234 1.2984
N -1.2159 3.5428 2.1234
N 0.0761 3.3123 2.3704
C 0.6881 2.2975 1.7827
N -0.2748 0.1227 -1.7152
N -1.2642 -0.4519 -2.3934
C -1.5088 0.4688 -3.3100
N -0.7106 1.5549 -3.1910
N 0.0723 1.3214 -2.1751
N 1.1669 -2.5511 0.3579
C 1.0896 -3.8678 0.6224
N 1.8241 -4.1401 1.6735
N 2.3661 -2.9589 2.0590
N 1.9892 -2.0021 1.2822
H 0.2803 -2.3768 -1.5491
H 1.5545 -0.0124 0.9397
H -1.8805 0.9868 0.0291
H -2.9025 2.9571 1.1461
H 1.7381 2.1828 2.0215
H -2.2677 0.3648 -4.0627
H 0.5058 -4.5640 0.0490

Vibrational wavenumbers, cm⁻¹: 29, 40, 53, 58, 70, 100, 112, 171, 211, 242, 282, 321, 343, 387, 394, 510, 515, 559, 607, 668, 670, 685, 696, 715, 720, 757, 758, 777, 820, 854, 861, 902, 922, 932, 982, 985, 1007, 1012, 1030, 1036, 1064, 1113, 1124, 1139, 1147, 1192, 1192, 1211, 1250, 1269, 1306, 1315, 1329, 1332, 1356, 1388, 1438, 1467, 1481, 1492, 1512, 1546, 1615, 1632, 1753, 3176, 3192, 3207, 3256, 3290, 3297, 3533
Zero-point energy: 4.923 eV
Entropy at 298.15 K (vibrations below 60 cm^-1 counted as 60): 519.3 J/(mol K)
Rotational constants (GHz): 0.506, 0.295, 0.202